## Calculated enthalpies of homolysis (gas phase, 298.15 K, machine-learned potential, ±0.5 kcal/mol)

### CC(C)C(C)(C)CC(N)=O

| bond | radicals formed | enthalpy of homolysis (kcal/mol) |
| --- | --- | --- |
| N-H | CC(C)C(C)(C)CC([NH])=O + [H] (hydrogen atom) | 111.6 |
| C-H | [CH2]C(C)(CC(N)=O)C(C)C + [H] (hydrogen atom) | 100.8 |
| C-H | [CH2]C(C)C(C)(C)CC(N)=O + [H] (hydrogen atom) | 100.8 |
| C-N | CC(C)C(C)(C)C[C]=O + [NH2] (amino radical) | 97.4 |
| C-H | C[C](C)C(C)(C)CC(N)=O + [H] (hydrogen atom) | 95.7 |
| C-H | CC(C)C(C)(C)[CH]C(N)=O + [H] (hydrogen atom) | 94.2 |
| C-C | [CH2]C(C)(C)C(C)C + N[C]=O | 86.4 |
| C-C | [CH3] (methyl radical) + C[CH]C(C)(C)CC(N)=O | 86.2 |
| C-C | C[C](CC(N)=O)C(C)C + [CH3] (methyl radical) | 84.4 |
| C-C | C[CH]C (isopropyl radical) + C[C](C)CC(N)=O | 81.6 |
| C-C | C[C](C)C(C)C + [CH2]C(N)=O | 81.4 |

### Nc1cc([N+](=O)[O-])no1

| bond | radicals formed | enthalpy of homolysis (kcal/mol) |
| --- | --- | --- |
| C-H | Nc1[c]c([N+](=O)[O-])no1 + [H] (hydrogen atom) | 124.1 |
| C-N | [NH2] (amino radical) + O=[N+]([O-])c1c[c]on1 | 115.1 |
| N-H | [NH]c1cc([N+](=O)[O-])no1 + [H] (hydrogen atom) | 89.6 |
| C-N | Nc1c[c]no1 + O=[N+][O-] | 69.0 |

### CN(C)N1CCC(C(C)(C)C)C1

| bond | radicals formed | enthalpy of homolysis (kcal/mol) |
| --- | --- | --- |
| C-H | [CH2]C(C)(C)C1CCN(N(C)C)C1 + [H] (hydrogen atom) | 101.3 |
| C-H | CN(C)N1C[CH]C(C(C)(C)C)C1 + [H] (hydrogen atom) | 97.5 |
| C-H | CN(C)N1CC[C](C(C)(C)C)C1 + [H] (hydrogen atom) | 95.6 |
| C-H | [CH2]N(C)N1CCC(C(C)(C)C)C1 + [H] (hydrogen atom) | 93.1 |
| C-H | CN(C)N1[CH]CC(C(C)(C)C)C1 + [H] (hydrogen atom) | 90.8 |
| C-H | CN(C)N1[CH]C(C(C)(C)C)CC1 + [H] (hydrogen atom) | 90.0 |
| C-C | C[C](C)C1CCN(N(C)C)C1 + [CH3] (methyl radical) | 86.7 |
| C-C | CN(C)N1C[CH]CC1 + C[C](C)C (tert-butyl radical) | 83.6 |
| C-N | [CH3] (methyl radical) + C[N]N1CCC(C(C)(C)C)C1 | 62.3 |
| N-N | C[N]C + CC(C)(C)C1CC[N]C1 | 54.6 |

### CC(=O)Nc1cscc1C(C)C

| bond | radicals formed | enthalpy of homolysis (kcal/mol) |
| --- | --- | --- |
| C-H | CC(=O)Nc1[c]scc1C(C)C + [H] (hydrogen atom) | 118.2 |
| C-H | CC(=O)Nc1cs[c]c1C(C)C + [H] (hydrogen atom) | 117.3 |
| C-N | CC([NH])=O + CC(C)c1[c]csc1 | 111.5 |
| C-C | CC(=O)Nc1[c]csc1 + C[CH]C (isopropyl radical) | 103.9 |
| C-H | [CH2]C(C)c1cscc1NC(C)=O + [H] (hydrogen atom) | 101.0 |
| C-H | [CH2]C(=O)Nc1cscc1C(C)C + [H] (hydrogen atom) | 99.2 |
| N-H | CC(=O)[N]c1cscc1C(C)C + [H] (hydrogen atom) | 92.7 |
| C-H | C[C](C)c1cscc1NC(C)=O + [H] (hydrogen atom) | 89.4 |
| C-C | [CH3] (methyl radical) + CC(C)c1cscc1N[C]=O | 88.6 |
| C-N | C[C]=O (acetyl radical) + CC(C)c1cscc1[NH] | 80.8 |
| C-C | C[CH]c1cscc1NC(C)=O + [CH3] (methyl radical) | 76.5 |

### CS(=O)(=O)c1ccc(Cl)cc1

| bond | radicals formed | enthalpy of homolysis (kcal/mol) |
| --- | --- | --- |
| C-H | CS(=O)(=O)c1c[c]c(Cl)cc1 + [H] (hydrogen atom) | 115.0 |
| C-H | CS(=O)(=O)c1[c]cc(Cl)cc1 + [H] (hydrogen atom) | 114.7 |
| C-H | [CH2]S(=O)(=O)c1ccc(Cl)cc1 + [H] (hydrogen atom) | 104.3 |
| C-Cl | CS(=O)(=O)c1cc[c]cc1 + [Cl] (chlorine atom) | 96.6 |
| C-S | C[S](=O)=O + Clc1cc[c]cc1 | 83.0 |
| C-S | [CH3] (methyl radical) + O=[S](=O)c1ccc(Cl)cc1 | 72.0 |

### COC(=O)c1cc(Cl)c(F)o1

| bond | radicals formed | enthalpy of homolysis (kcal/mol) |
| --- | --- | --- |
| C-F | COC(=O)c1cc(Cl)[c]o1 + [F] (fluorine atom) | 130.6 |
| C-H | COC(=O)c1[c]c(Cl)c(F)o1 + [H] (hydrogen atom) | 122.2 |
| C-C | CO[C]=O + Fc1o[c]cc1Cl | 114.8 |
| C-Cl | COC(=O)c1c[c]c(F)o1 + [Cl] (chlorine atom) | 100.6 |
| C-O | C[O] (methoxy radical) + O=[C]c1cc(Cl)c(F)o1 | 99.9 |
| C-H | [CH2]OC(=O)c1cc(Cl)c(F)o1 + [H] (hydrogen atom) | 99.6 |
| C-O | [CH3] (methyl radical) + [O]C(=O)c1cc(Cl)c(F)o1 | 89.8 |

### CC(=O)OCC(CN)CCc1ccccc1

| bond | radicals formed | enthalpy of homolysis (kcal/mol) |
| --- | --- | --- |
| C-H | CC(=O)OCC(CN)CCc1cc[c]cc1 + [H] (hydrogen atom) | 112.9 |
| C-H | CC(=O)OCC(CN)CCc1[c]cccc1 + [H] (hydrogen atom) | 112.2 |
| C-H | CC(=O)OCC(CN)CCc1c[c]ccc1 + [H] (hydrogen atom) | 111.5 |
| C-C | [CH2]CC(CN)COC(C)=O + [c]1ccccc1 (phenyl radical) | 101.9 |
| C-O | C[C]=O (acetyl radical) + NCC(C[O])CCc1ccccc1 | 99.7 |
| N-H | CC(=O)OCC(C[NH])CCc1ccccc1 + [H] (hydrogen atom) | 99.4 |
| C-H | [CH2]C(=O)OCC(CN)CCc1ccccc1 + [H] (hydrogen atom) | 99.0 |
| C-H | CC(=O)O[CH]C(CN)CCc1ccccc1 + [H] (hydrogen atom) | 98.6 |
| C-H | CC(=O)OCC([CH]Cc1ccccc1)CN + [H] (hydrogen atom) | 98.2 |
| C-H | CC(=O)OC[C](CN)CCc1ccccc1 + [H] (hydrogen atom) | 97.2 |
| C-C | [CH3] (methyl radical) + NCC(CCc1ccccc1)CO[C]=O | 93.5 |
| C-H | CC(=O)OCC([CH]N)CCc1ccccc1 + [H] (hydrogen atom) | 92.4 |
| C-C | CC(=O)OC[CH]CN + [CH2]Cc1ccccc1 | 90.1 |
| C-O | CC([O])=O + [CH2]C(CN)CCc1ccccc1 | 89.8 |
| C-C | [CH2]OC(C)=O + NC[CH]CCc1ccccc1 | 89.3 |
| C-H | CC(=O)OCC(CN)C[CH]c1ccccc1 + [H] (hydrogen atom) | 87.8 |
| C-N | [CH2]C(CCc1ccccc1)COC(C)=O + [NH2] (amino radical) | 85.5 |
| C-C | CC(=O)OC[CH]CCc1ccccc1 + [CH2]N | 79.9 |
| C-C | [CH2]C(CN)COC(C)=O + [CH2]c1ccccc1 (benzyl radical) | 76.5 |

### CC(=O)P(C)C

| bond | radicals formed | enthalpy of homolysis (kcal/mol) |
| --- | --- | --- |
| C-H | [CH2]P(C)C(C)=O + [H] (hydrogen atom) | 94.0 |
| C-H | [CH2]C(=O)P(C)C + [H] (hydrogen atom) | 93.4 |
| C-C | [CH3] (methyl radical) + CP(C)[C]=O | 74.8 |
| C-P | C[P]C(C)=O + [CH3] (methyl radical) | 70.3 |
| C-P | C[C]=O (acetyl radical) + C[P]C | 61.0 |